Heats of reaction, computed (isolated molecules, 298.15 K, machine-learned potential, ±0.03 eV)

reaction	type	ΔH (eV)	Gibbs energy of reaction (eV)
COC(=O)c1ccc(CO)s1 + O → CO + O=C(O)c1ccc(CO)s1	hydrolysis of the C(=O)-O bond	0.226	0.178
COC(=O)c1ccc(CO)s1 + C → COC=O + Cc1ccc(CO)s1	exchange of groups with methane	0.407	0.297
COC(=O)c1ccc(CO)s1 → COC(=O)c1ccc(C=O)s1 + [H][H]	loss of hydrogen from the alcohol	0.623	0.262
COC(=O)c1ccc(CO)s1 + ClCl → COC(=O)c1ccc(C(O)Cl)s1 + Cl	chlorination of a saturated carbon	-1.346	-1.310
COC(=O)c1ccc(CO)s1 + ClCl → COC(=O)c1cc(Cl)c(CO)s1 + Cl	chlorination of the aromatic ring	-1.208	-1.183
COC(=O)c1ccc(CO)s1 + ClCl → O=C(OCCl)c1ccc(CO)s1 + Cl	chlorination of a saturated carbon	-1.214	-1.175
COC(=O)c1ccc(CO)s1 + C → CO + COC(=O)c1ccc(C)s1	exchange of groups with methane	0.179	0.080
COC(=O)c1ccc(CO)s1 + O[N+](=O)[O-] → COC(=O)c1cc([N+](=O)[O-])c(CO)s1 + O	nitration of the aromatic ring with nitric acid	-1.270	-1.173
COC(=O)c1ccc(O)s1 + ClCl → COC(=O)c1cc(Cl)c(O)s1 + Cl	chlorination of the aromatic ring	-1.241	-1.215
COC(=O)c1ccc(O)s1 + ClCl → COC(=O)c1sc(O)cc1Cl + Cl	chlorination of the aromatic ring	-1.100	-1.077
COC(=O)c1ccc(O)s1 + O[N+](=O)[O-] → COC(=O)c1sc(O)cc1[N+](=O)[O-] + O	nitration of the aromatic ring with nitric acid	-0.924	-0.868
COC(=O)c1ccc(O)s1 + C → COC=O + Cc1ccc(O)s1	exchange of groups with methane	0.472	0.363
COC(=O)c1ccc(O)s1 + O[N+](=O)[O-] → COC(=O)c1cc([N+](=O)[O-])c(O)s1 + O	nitration of the aromatic ring with nitric acid	-1.496	-1.404
COC(=O)c1ccc(O)s1 + O → CO + O=C(O)c1ccc(O)s1	hydrolysis of the C(=O)-O bond	0.217	0.171
COC(=O)c1ccc(O)s1 + ClCl → O=C(OCCl)c1ccc(O)s1 + Cl	chlorination of a saturated carbon	-1.224	-1.188